## Vibrations (computed, gas phase, harmonic)

### C=C[C@@H](CC)O/C=C/C#N, C8H11NO

Harmonic vibrations (cm^-1): 52, 78, 98, 118, 138, 193, 205, 221, 271, 325, 341, 448, 483, 512, 532, 637, 689, 770, 791, 880, 950, 954, 975, 980, 1018, 1050, 1063, 1114, 1159, 1197, 1249, 1294, 1299, 1317, 1321, 1360, 1369, 1402, 1419, 1465, 1486, 1506, 1517, 1676, 1695, 2274, 3025, 3044, 3049, 3093, 3119, 3136, 3141, 3163, 3204, 3239, 3242
Zero-point energy: 4.733 eV
Entropy at 298.15 K (vibrations below 60 cm^-1 counted as 60): 436.3 J/(mol K)
Rotational constants (GHz): 2.083, 0.714, 0.576

### C=C[C@@H](CC)O/C=C\C#N, C8H11NO

Harmonic vibrations (cm^-1): 23, 70, 85, 86, 110, 191, 217, 250, 301, 319, 365, 407, 464, 517, 578, 682, 724, 726, 804, 895, 928, 946, 957, 977, 1012, 1023, 1064, 1117, 1143, 1170, 1203, 1287, 1297, 1316, 1318, 1356, 1403, 1420, 1437, 1468, 1486, 1506, 1518, 1690, 1694, 2274, 3019, 3044, 3048, 3092, 3119, 3139, 3143, 3164, 3175, 3237, 3240
Zero-point energy: 4.726 eV
Entropy at 298.15 K (vibrations below 60 cm^-1 counted as 60): 440.7 J/(mol K)
Rotational constants (GHz): 1.795, 0.799, 0.600